## Calculated geometry (gas phase, Å, at the energy minimum)

### OC[P@@H][C@@H]1CO1, C3H7O2P

Rotational constants (GHz): 4.522, 2.314, 1.699

13
OC[P@@H][C@@H]1CO1
H -1.415 -0.807 1.695
O -2.110 0.345 0.103
C -1.366 0.213 1.293
H -1.577 -0.003 -0.620
O 0.162 -0.670 -1.321
H 1.193 -1.553 0.303
H 1.610 0.859 -1.609
H 2.201 -0.864 -1.861
H 0.265 1.726 0.272
C 0.919 -0.578 -0.088
P 0.429 0.652 1.173
C 1.507 -0.192 -1.373
H -1.820 0.871 2.034

### CS(=O)(=O)C/N=C/CF, C4H8FNO2S

Rotational constants (GHz): 3.654, 0.593, 0.589

17
CS(=O)(=O)C/N=C/CF
O 1.235 0.493 2.865
H 2.076 -0.384 0.366
H -1.041 -0.514 -2.890
C 1.014 -0.574 0.507
H -0.825 -2.123 -0.273
C -0.619 -1.287 -0.948
H 0.292 2.192 -0.049
F -1.698 -2.417 -2.697
H 0.344 2.935 1.580
C 0.768 2.175 0.927
H 1.845 2.296 0.851
H 0.870 -1.532 1.019
S 0.418 0.629 1.696
O -1.005 0.477 1.782
H -2.472 -0.768 -1.855
C -1.498 -1.163 -2.147
N 0.296 -0.435 -0.733

### COc1ccc(C=C=C[Si](C)(C)C)cc1, C13H18OSi

Rotational constants (GHz): 1.422, 0.191, 0.181

33
COc1ccc(C=C=C[Si](C)(C)C)cc1
H -2.371 4.192 -0.822
H 1.697 2.829 -0.676
H 2.642 -2.284 0.617
C 0.225 -5.804 -1.638
C -0.287 1.973 1.761
H -2.892 3.614 0.760
C 0.061 4.943 1.208
C 1.212 -0.117 1.256
H 0.555 3.610 -1.773
C 0.650 2.869 -0.978
H -1.305 -0.663 0.354
O -0.656 -4.728 -1.386
C -1.030 -2.603 -0.491
H -0.827 2.047 2.703
C 0.731 -1.323 0.570
H 1.100 4.916 1.537
H -0.368 -6.565 -2.133
H 1.044 -5.499 -2.292
H -2.553 2.461 -0.531
H 2.260 -0.094 1.536
C -0.134 -3.646 -0.747
Si -0.447 3.309 0.461
H -2.056 -2.715 -0.810
H 0.387 1.894 -1.389
C 1.608 -2.368 0.307
H 1.904 -4.316 -0.531
C -0.602 -1.462 0.156
H 0.632 -6.206 -0.709
H -0.043 5.752 0.483
H -0.557 5.190 2.072
C -2.232 3.401 -0.083
C 1.191 -3.528 -0.347
C 0.463 0.922 1.556

### CSc1c(C)c(O)nc2nncnc12, C8H8N4OS

Rotational constants (GHz): 0.765, 0.681, 0.370

22
CSc1c(C)c(O)nc2nncnc12
H -0.894 -2.539 1.990
H -3.320 0.074 2.533
C -0.918 1.653 0.239
C 1.971 -0.503 -2.012
N -1.742 -0.325 1.273
C -2.585 0.497 1.864
N -1.805 2.422 0.911
C 0.925 0.157 -1.170
N -0.119 2.306 -0.643
H 1.569 -0.745 -2.997
C -0.861 0.259 0.445
N -2.639 1.841 1.733
H 1.269 3.122 -2.173
H 0.560 -3.556 1.781
H 2.815 0.166 -2.161
S 0.243 -2.252 -0.129
C 0.132 -2.565 1.648
C 0.724 1.574 -1.305
O 1.510 2.188 -2.204
H 2.305 -1.427 -1.548
H 0.733 -1.843 2.194
C 0.124 -0.506 -0.270